## Conformers, computed (gas phase, atoms numbered as in the SMILES, hydrogens last, ±0.4 kJ/mol)

### C=C(C)[C@@H]1CCC=C[C@H]1c1ccccc1

conformer: shape | relative energy (kJ/mol)
- 1: C1-C2-C4-C5 -125°; C8-C9-C10-C11 -134° | 0.0
- 2: C1-C2-C4-C5 47°; C8-C9-C10-C11 -136° | 0.8
- 3: C1-C2-C4-C5 112°; C8-C9-C10-C11 29° | 4.3

### C=C[C@@H]1C=CCC[C@@H]1B(O)O

- 1: C1-C2-C3-C4 -121°; C7-C8-B9-O10 94°; C8-B9-O10-H23 -177°; C8-B9-O11-H24 1° | 0.0
- 2: C1-C2-C3-C4 17°; C7-C8-B9-O10 -176°; C8-B9-O10-H23 -179°; C8-B9-O11-H24 -3° | 1.1
- 3: C1-C2-C3-C4 -123°; C7-C8-B9-O10 172°; C8-B9-O10-H23 179°; C8-B9-O11-H24 -1° | 3.3

### C=C[C@@H]1C=CCC[C@@H]1Br

conformer: shape; relative energy (kJ/mol)
- 1: C1-C2-C3-C4 15°; 0.0
- 2: C1-C2-C3-C4 -122°; 1.1
- 3: C1-C2-C3-C4 -113°; 2.5
- 4: C1-C2-C3-C4 8°; 4.6

### C=C[C@@H]1C=CCC[C@H]1Br

- 1: C1-C2-C3-C4 14°; 0.0
- 2: C1-C2-C3-C4 -118°; 1.0
- 3: C1-C2-C3-C4 16°; 1.4
- 4: C1-C2-C3-C4 -119°; 2.1
- 5: C1-C2-C3-C4 121°; 6.3